Proton affinities of OCC=Cc1cccc(-c2ccccc2)c1, calculated (isolated molecules, 298.15 K, machine-learned potential, ±0.03 eV):

ion formed: atom; proton affinity (eV)
- [OH2+]CC=Cc1cccc(-c2ccccc2)c1: O; 8.468